## Isomers (calculated, isolated molecules, 298.15 K)

### C12H13F3O3 (±3 kJ/mol)

isomer,relative enthalpy (kJ/mol)
COCCC(=O)OCc1ccc(C(F)(F)F)cc1,60.2
C[C@H](COc1ccccc1)OC(=O)CC(F)(F)F,30.1
COC(=O)[C@H](CO)Cc1ccc(C(F)(F)F)cc1,9.7
C[C@H](COC(F)(F)F)OC(=O)Cc1ccccc1,0.0
COCC[C@H](C(=O)O)c1ccc(C(F)(F)F)cc1,16.2

### C11H14O3 (±1 kJ/mol)

isomer,relative enthalpy (kJ/mol)
COCC/C(O)=C\Oc1ccccc1,5.5
COCC/C(O)=C/Oc1ccccc1,0.0